**Enthalpies of isomers of C6H9BO6, computed (gas phase, 298.15 K, ±1 kJ/mol)**

| isomer | ΔH relative to the lowest isomer listed (kJ/mol) |
| --- | --- |
| CC(=O)O[C@H](O)/C=C/C(=O)B(O)O | 0 |
| CC(=O)O[C@H](O)/C=C\C(=O)B(O)O | 11 |